Distorted molecules, computed positions (Å) and forces (eV/Å, ±0.009). Atoms in the order of the SMILES, hydrogens last

COC(=O)/N=C\C=C/c1cccs1

Energy above the relaxed shape: 8.995 eV

atom x y z Fx Fy Fz
C1 -1.542 2.551 -3.452 -5.415 -0.555 3.259
O2 -1.607 2.252 -2.114 2.046 -0.846 7.520
C3 -2.062 1.118 -1.472 -2.101 -0.339 -19.180
O4 -2.545 0.330 -2.605 1.592 1.707 6.699
N5 -2.118 1.034 -0.260 1.853 -2.351 9.943
C6 -1.281 0.198 0.334 1.928 -2.652 -3.319
C7 -0.337 -0.760 -0.563 0.901 -0.733 2.231
C8 0.667 -1.682 -0.184 -2.559 6.871 6.674
C9 1.444 -1.465 1.387 -2.310 -11.411 -14.144
C10 1.332 -0.497 2.088 0.423 9.254 5.888
C11 1.957 -0.830 3.297 0.498 0.414 5.159
C12 2.344 -2.110 3.375 2.605 -2.488 0.400
S13 2.201 -2.999 1.723 -0.544 2.740 3.456
H14 -2.578 2.709 -3.507 -1.368 1.009 -2.229
H15 -0.969 3.328 -3.438 3.070 4.866 -0.588
H16 -1.247 1.852 -4.038 1.937 -4.823 -3.631
H17 -1.030 -0.208 1.330 -1.522 1.585 0.291
H18 -0.456 -0.838 -1.604 -1.025 0.447 -1.246
H19 1.162 -2.084 -0.928 2.463 -2.577 -3.309
H20 1.307 0.523 1.749 -1.086 0.144 -0.044
H21 2.034 -0.293 4.346 -0.214 -0.455 -2.650
H22 3.003 -2.498 4.208 -1.170 0.190 -1.179

CN(C)[C@@H]1CCO1

Energy above the relaxed shape: 0.252 eV

atom x y z Fx Fy Fz
C1 -1.086 -1.813 -0.553 -0.060 0.298 -0.251
N2 -0.921 -0.469 -0.018 0.129 0.948 0.176
C3 -1.154 0.600 -1.028 -0.624 -5.560 -2.508
C4 0.317 -0.318 0.660 -0.071 -0.099 0.046
C5 0.639 1.029 1.317 -0.010 -0.006 0.023
C6 1.885 1.032 0.426 -0.015 -0.016 -0.032
O7 1.498 -0.208 -0.199 0.049 0.022 0.001
H8 -0.921 -2.543 0.237 0.005 0.053 0.023
H9 -0.393 -2.023 -1.376 0.005 -0.019 -0.012
H10 -2.104 -1.929 -0.921 -0.001 -0.008 -0.009
H11 -1.082 1.526 -0.661 0.278 3.293 1.428
H12 -2.173 0.388 -1.437 0.672 0.549 0.389
H13 -0.459 0.417 -1.896 -0.413 0.563 0.698
H14 0.433 -1.176 1.324 0.032 -0.010 0.014
H15 -0.080 1.816 1.115 0.009 -0.003 0.017
H16 0.820 0.974 2.386 0.001 0.003 -0.016
H17 1.954 1.843 -0.300 0.004 -0.011 0.008
H18 2.833 0.933 0.954 0.008 0.005 0.005